# Computed proton affinities (isolated molecules, 298.15 K, from a machine-learned potential, ±3 kJ/mol)

## O=S(=O)(NCCl)c1cccc(-c2ccccc2)c1

ion formed: atom, proton affinity (kJ/mol)
O=S(=[OH+])(NCCl)c1cccc(-c2ccccc2)c1: O, 810

## O=S(=O)(NCCl)c1cccc(C(F)(F)F)c1

O=S(=[OH+])(NCCl)c1cccc(C(F)(F)F)c1: O, 781

## O=S(=O)(NCCl)c1cccc(CO)c1

O=S(=[OH+])(NCCl)c1cccc(CO)c1: O, 821
O=S(=O)(NCCl)c1cccc(C[OH2+])c1: O, 798

## O=S(=O)(NCCl)c1cccc(F)c1

O=S(=[OH+])(NCCl)c1cccc(F)c1: O, 787